**Calculated bond lengths and angles (isolated molecules, atoms numbered as in the SMILES, hydrogens last)**

CC(C)(CBr)c1cscc1NC(=O)N[C@H]1CC[C@H]2NCOC[C@H]2C1:

bond: length (Å)
C1-C2: 1.531
C2-C3: 1.540
C2-C4: 1.531
C4-Br5: 1.955
C2-C6: 1.527
C6:C7: 1.373
C7:S8: 1.701
S8:C9: 1.704
C9:C10: 1.370
C10-N11: 1.403
N11-C12: 1.380
C12=O13: 1.218
C12-N14: 1.375
N14-C15: 1.453
C15-C16: 1.521
C16-C17: 1.524
C17-C18: 1.524
C18-N19: 1.472
N19-C20: 1.452
C20-O21: 1.411
O21-C22: 1.423
C22-C23: 1.542
C23-C24: 1.528
C10:C6: 1.445
C24-C15: 1.526
C23-C18: 1.528

angle: value (degrees)
C1-C2-C3: 106.5
C1-C2-C4: 111.5
C1-C2-C6: 113.0
C3-C2-C4: 103.5
C3-C2-C6: 109.6
C4-C2-C6: 112.2
C2-C4-Br5: 116.4
C2-C6-C7: 121.7
C2-C6-C10: 128.3
C7-C6-C10: 110.0
C6-C7-S8: 113.4
C7-S8-C9: 92.0
S8-C9-C10: 111.7
C9-C10-N11: 124.3

CC(C)(CBr)c1cscc1NC(=O)N[C@H]1CC[C@@H]2NCOC[C@@H]2C1:

bond: length (Å)
C1-C2: 1.530
C2-C3: 1.540
C2-C4: 1.527
C4-Br5: 1.954
C2-C6: 1.521
C6:C7: 1.370
C7:S8: 1.709
S8:C9: 1.700
C9:C10: 1.365
C10-N11: 1.420
N11-C12: 1.380
C12=O13: 1.217
C12-N14: 1.374
N14-C15: 1.458
C15-C16: 1.535
C16-C17: 1.522
C17-C18: 1.534
C18-N19: 1.464
N19-C20: 1.435
C20-O21: 1.419
O21-C22: 1.415
C22-C23: 1.523
C23-C24: 1.520
C10:C6: 1.441
C24-C15: 1.537
C23-C18: 1.544

angle: value (degrees)
C1-C2-C3: 108.8
C1-C2-C4: 108.3
C1-C2-C6: 110.8
C3-C2-C4: 105.6
C3-C2-C6: 108.9
C4-C2-C6: 114.2
C2-C4-Br5: 114.0
C2-C6-C7: 122.0
C2-C6-C10: 127.9
C7-C6-C10: 109.9
C6-C7-S8: 113.3
C7-S8-C9: 91.7
S8-C9-C10: 111.9
C9-C10-N11: 120.4

CC(=O)C(F)(F)N1C[C@H](OC(F)(F)F)C[C@@H]1[Si](C)(C)C:

bond: length (Å)
C1-C2: 1.499
C2=O3: 1.205
C2-C4: 1.545
C4-F5: 1.373
C4-F6: 1.358
C4-N7: 1.409
N7-C8: 1.468
C8-C9: 1.526
C9-O10: 1.440
O10-C11: 1.337
C11-F12: 1.338
C11-F13: 1.341
C11-F14: 1.321
C9-C15: 1.519
C15-C16: 1.546
C16-Si17: 1.892
Si17-C18: 1.865
Si17-C19: 1.868
Si17-C20: 1.868
C16-N7: 1.508

angle: value (degrees)
C1-C2-O3: 124.3
C1-C2-C4: 115.8
O3-C2-C4: 119.9
C2-C4-F5: 108.6
C2-C4-F6: 108.3
C2-C4-N7: 111.5
F5-C4-F6: 105.1
F5-C4-N7: 113.6
F6-C4-N7: 109.4
C4-N7-C8: 114.0
C4-N7-C16: 113.7
C8-N7-C16: 106.8
N7-C8-C9: 104.7
C8-C9-O10: 112.5